Proton affinities, calculated (gas phase, 298.15 K, machine-learned potential, ±2 kJ/mol):

CC(=O)Nc1nccc(C(C)(C)C)n1

ion formed,atom,proton affinity (kJ/mol)
CC(=O)Nc1nccc(C(C)(C)C)[nH+]1,N,975
CC(=O)Nc1nc(C(C)(C)C)cc[nH+]1,N,970
CC(=[OH+])Nc1nccc(C(C)(C)C)n1,O,948

CCOB(O)n1nnc(N=CC2CC2[N+](=O)[O-])n1

ion formed,atom,proton affinity (kJ/mol)
CCOB(O)n1n[nH+]c(N=CC2CC2[N+](=O)[O-])n1,N,898
CCOB(O)n1nnc([NH+]=CC2CC2[N+](=O)[O-])n1,N,885
CCOB(O)n1nc(N=CC2CC2[N+](=O)[O-])n[nH+]1,N,853
CCOB(O)n1nnc(N=CC2CC2[N+](=O)[O-])[nH+]1,N,832
CC[OH+]B(O)n1nnc(N=CC2CC2[N+](=O)[O-])n1,O,782
CCOB([OH2+])n1nnc(N=CC2CC2[N+](=O)[O-])n1,O,752

COC(=O)CC(=O)Nc1cccc(CO)c1

ion formed,atom,proton affinity (kJ/mol)
COC(=O)CC(=[OH+])Nc1cccc(CO)c1,O,919
COC(=O)CC(=O)Nc1cccc(C[OH2+])c1,O,826

CN(C)CNS(=O)(=O)Cc1ccccc1

ion formed,atom,proton affinity (kJ/mol)
C[NH+](C)CNS(=O)(=O)Cc1ccccc1,N,976

C#CCC(=O)C=CCCN

ion formed,atom,proton affinity (kJ/mol)
C#CCC(=O)C=CCC[NH3+],N,961

C=CC(F)OC(C)=N

ion formed,atom,proton affinity (kJ/mol)
C=CC(F)OC(C)=[NH2+],N,926
C=CC(F)[OH+]C(C)=N,O,758

C=CN1CCC(C(C)(C)C)CC1=O

ion formed,atom,proton affinity (kJ/mol)
C=CN1CCC(C(C)(C)C)CC1=[OH+],O,918

COc1ccc2cc(Cc3ccccc3)oc2c1

ion formed,atom,proton affinity (kJ/mol)
C[OH+]c1ccc2cc(Cc3ccccc3)oc2c1,O,803

COC=Cc1ccc(N)cc1

ion formed,atom,proton affinity (kJ/mol)
COC=Cc1ccc([NH3+])cc1,N,903
C[OH+]C=Cc1ccc(N)cc1,O,805

CSc1cccc(S(=O)(=O)NCNC(C)=O)c1

ion formed,atom,proton affinity (kJ/mol)
CSc1cccc(S(=O)(=O)NCNC(C)=[OH+])c1,O,898
C[SH+]c1cccc(S(=O)(=O)NCNC(C)=O)c1,S,811

C#CCC(=O)NCCO

ion formed,atom,proton affinity (kJ/mol)
C#CCC(=[OH+])NCCO,O,920